# Electron affinities of radicals, calculated (isolated molecules, 298.15 K, machine-learned potential, ±0.5 kcal/mol)

radical: anion; electron affinity (kcal/mol)
CCCC(=O)[CH]OC: CCCC(=O)[CH-]OC; 34.2
CC[CH]C(=O)COC: CC[CH-]C(=O)COC; 41.9
CCCC(=O)[CH]N=[N+]=[N-]: CCCC(=O)[CH-]N=[N+]=[N-]; 43.2
CCCC(=O)[CH]OC(C)=O: CCCC(=O)[CH-]OC(C)=O; 44.1
CC[CH]C(=O)COC(C)=O: CC[CH-]C(=O)COC(C)=O; 45.6
[CH2]C(=O)OCC(=O)CCC: [CH2-]C(=O)OCC(=O)CCC; 50.0
CC[CH]C(=O)CN=[N+]=[N-]: CC[CH-]C(=O)CN=[N+]=[N-]; 50.4
CCCC(=O)COP([O])(=O)O: CCCC(=O)COP(=O)([O-])O; 106.4